Geometry (computed, isolated molecules, Å, at the energy minimum)

28
C12H14OS
C 2.349 -3.473 2.474
C -1.476 0.826 -1.250
C 1.035 -0.012 1.232
C -0.612 1.820 -1.977
H -4.177 1.127 -0.774
H 1.213 2.294 -2.922
H -0.883 -0.081 -1.076
H 1.674 0.738 0.775
H -0.939 -0.486 1.805
H -1.069 2.785 -2.165
H 4.395 -3.233 1.834
O -1.927 1.351 -0.013
C 3.403 -2.817 1.904
S 0.915 -2.536 2.426
C -3.936 0.678 -1.725
C -0.269 0.252 1.374
H -1.370 2.041 1.777
H 3.718 -0.849 0.935
H -0.114 2.206 0.539
H -2.436 0.019 -3.040
C 0.630 1.562 -2.383
H 1.089 0.600 -2.190
C 1.714 -1.233 1.626
H 2.338 -4.452 2.921
H -4.746 0.397 -2.382
C -0.887 1.542 0.938
C 3.038 -1.533 1.421
C -2.671 0.467 -2.081

Structure: C=CC(C=C)OC/C=C/c1cccs1